# Conformers, calculated (gas phase, atoms numbered as in the SMILES, hydrogens last, machine-learned potential, ±0.1 kcal/mol)

## NC(=O)c1cccc2cc(C(=O)O)[nH]c12

conformer	shape	ΔE (kcal/mol)
1	H16-N1-C2-O3 161°; N1-C2-C4-C5 -10°; C9-C10-C11-O12 -180°; C10-C11-O13-H22 -180°; hydrogen bond N14-H···O3 2.14 Å	0.00
2	H16-N1-C2-O3 162°; N1-C2-C4-C5 -9°; C9-C10-C11-O12 1°; C10-C11-O13-H22 -180°; hydrogen bond N14-H···O3 2.12 Å	0.62
3	H16-N1-C2-O3 -150°; N1-C2-C4-C5 -154°; C9-C10-C11-O12 -180°; C10-C11-O13-H22 -180°	3.53
4	H16-N1-C2-O3 8°; N1-C2-C4-C5 -9°; C9-C10-C11-O12 178°; C10-C11-O13-H22 -1°; hydrogen bond N14-H···O3 2.14 Å	4.69
5	H16-N1-C2-O3 -149°; N1-C2-C4-C5 -153°; C9-C10-C11-O12 0°; C10-C11-O13-H22 179°	4.76

## O=C1NC(=O)[C@H](CF)[C@H]1S

conformer	shape	ΔE (kcal/mol)
1	C4-C6-C7-F8 -64°; C6-C9-S10-H16 170°	0.00
2	C4-C6-C7-F8 180°; C6-C9-S10-H16 166°	1.25
3	C4-C6-C7-F8 -66°; C6-C9-S10-H16 66°	1.30
4	C4-C6-C7-F8 -66°; C6-C9-S10-H16 -63°	1.89
5	C4-C6-C7-F8 76°; C6-C9-S10-H16 168°	3.58

16
O=C1NC(=O)[C@H](CF)[C@H]1S conformer 1, 0.00 kcal/mol
O -2.2698 1.1079 -1.3059
C -1.4246 0.6899 -0.5602
N -1.3208 0.9840 0.7863
C -0.2620 0.3742 1.4298
O 0.0359 0.5168 2.5856
C 0.4464 -0.5120 0.4112
C 1.9280 -0.2192 0.3900
F 2.1226 1.0853 -0.0402
C -0.2733 -0.2408 -0.9130
S -0.8853 -1.7741 -1.6539
H -1.9530 1.6130 1.2556
H 0.3078 -1.5453 0.7385
H 2.4475 -0.8797 -0.3024
H 2.3470 -0.3104 1.3899
H 0.3743 0.2827 -1.6145
H -1.6207 -1.1724 -2.5970

16
O=C1NC(=O)[C@H](CF)[C@H]1S conformer 2, 1.25 kcal/mol
O 1.9677 0.4311 1.9317
C 0.9735 0.2452 1.2816
N -0.1701 -0.3956 1.7250
C -1.1628 -0.5266 0.7728
O -2.2358 -1.0426 0.9451
C -0.6229 0.0467 -0.5304
C -0.4889 -1.0813 -1.5353
F -0.0065 -0.5683 -2.7241
C 0.7210 0.6778 -0.1543
S 0.5975 2.4876 -0.2073
H -0.2766 -0.7256 2.6710
H -1.3364 0.7748 -0.9158
H 0.2169 -1.8376 -1.1876
H -1.4564 -1.5423 -1.7211
H 1.5339 0.3442 -0.7949
H 1.7459 2.7122 0.4435

16
O=C1NC(=O)[C@H](CF)[C@H]1S conformer 3, 1.30 kcal/mol
O -0.2615 -2.7062 1.1265
C -0.1913 -1.5403 0.8534
N -0.3485 -0.4973 1.7545
C -0.1549 0.7635 1.2253
O -0.2838 1.8023 1.8175
C 0.2894 0.5806 -0.2198
C -0.4184 1.5323 -1.1510
F -1.7694 1.2157 -1.1776
C 0.0477 -0.9029 -0.5143
S 1.2836 -1.7407 -1.5192
H -0.5933 -0.6519 2.7198
H 1.3578 0.8073 -0.2499
H -0.0339 1.4401 -2.1656
H -0.3202 2.5564 -0.7979
H -0.8868 -1.0180 -1.0670
H 2.2835 -1.6409 -0.6348

16
O=C1NC(=O)[C@H](CF)[C@H]1S conformer 4, 1.89 kcal/mol
O -2.1542 -1.5337 1.4377
C -1.4172 -0.9777 0.6699
N -1.5501 -0.9664 -0.7085
C -0.6392 -0.1652 -1.3694
O -0.5511 -0.0340 -2.5610
C 0.1889 0.5426 -0.3034
C 1.6545 0.5623 -0.6583
F 2.1470 -0.7341 -0.6338
C -0.1579 -0.1831 0.9984
S -0.4743 0.8498 2.4494
H -2.2676 -1.4882 -1.1865
H -0.1716 1.5735 -0.2650
H 2.2274 1.1482 0.0596
H 1.7951 0.9574 -1.6622
H 0.6116 -0.9185 1.2353
H 0.7588 1.3672 2.4976

## O=C1NC(=O)[C@@H](CF)[C@H]1S

conformer	shape	ΔE (kcal/mol)
1	C4-C6-C7-F8 60°; C6-C9-S10-H16 69°	0.00
2	C4-C6-C7-F8 -171°; C6-C9-S10-H16 163°	0.30
3	C4-C6-C7-F8 55°; C6-C9-S10-H16 146°	0.89
4	C4-C6-C7-F8 -81°; C6-C9-S10-H16 165°	2.56
5	C4-C6-C7-F8 -81°; C6-C9-S10-H16 -71°	4.61

16
O=C1NC(=O)[C@@H](CF)[C@H]1S conformer 1, 0.00 kcal/mol
O -2.1323 -1.0167 -1.5323
C -1.4682 -0.5115 -0.6712
N -1.4400 -0.9103 0.6574
C -0.4887 -0.2799 1.4315
O -0.2912 -0.4763 2.6023
C 0.2895 0.6622 0.5204
C 1.6933 0.1197 0.3654
F 1.6252 -1.1551 -0.1887
C -0.5450 0.7031 -0.7734
S 0.2933 0.8753 -2.3559
H -2.0102 -1.6643 1.0062
H 0.3619 1.6387 0.9980
H 2.2808 0.7425 -0.3048
H 2.1724 0.0357 1.3385
H -1.2077 1.5702 -0.7367
H 0.8670 -0.3334 -2.3569

16
O=C1NC(=O)[C@@H](CF)[C@H]1S conformer 2, 0.30 kcal/mol
O 1.7081 -2.3612 0.3543
C 1.1955 -1.2992 0.1181
N 1.6313 -0.3859 -0.8250
C 0.8982 0.7854 -0.8652
O 1.0357 1.6733 -1.6651
C -0.0645 0.7449 0.3136
C -1.3820 1.4081 -0.0105
F -2.1233 1.5152 1.1535
C -0.0652 -0.7264 0.7496
S -1.4775 -1.6462 0.0560
H 2.3832 -0.5818 -1.4662
H 0.4088 1.3325 1.1050
H -1.9639 0.8353 -0.7314
H -1.2036 2.4062 -0.4038
H -0.0447 -0.8522 1.8274
H -0.9362 -2.8479 0.2898

16
O=C1NC(=O)[C@@H](CF)[C@H]1S conformer 3, 0.89 kcal/mol
O 0.9750 -1.8067 1.7672
C 0.7655 -1.1486 0.7836
N 0.4761 -1.6412 -0.4743
C 0.0985 -0.6773 -1.3903
O -0.2008 -0.8780 -2.5371
C 0.0758 0.6614 -0.6573
C -1.3766 1.0715 -0.5043
F -2.0713 0.0528 0.1260
C 0.8309 0.3680 0.6484
S 0.2663 1.2286 2.1348
H 0.4415 -2.6274 -0.6772
H 0.5762 1.4106 -1.2689
H -1.8206 1.2207 -1.4869
H -1.4757 1.9711 0.0994
H 1.8871 0.5962 0.4949
H 0.5522 0.1981 2.9421

16
O=C1NC(=O)[C@@H](CF)[C@H]1S conformer 4, 2.56 kcal/mol
O -0.6181 -0.8680 -2.7491
C -0.5978 -0.4885 -1.6069
N -1.6451 -0.5464 -0.7117
C -1.3521 -0.0274 0.5429
O -2.0499 -0.1240 1.5147
C -0.0119 0.6860 0.4158
C 0.8303 0.6368 1.6768
F 0.3815 1.6031 2.5536
C 0.5947 0.0954 -0.8633
S 1.7261 -1.2850 -0.4864
H -2.5083 -1.0252 -0.9139
H -0.2418 1.7380 0.2291
H 1.8733 0.8523 1.4460
H 0.7570 -0.3291 2.1737
H 1.1065 0.8288 -1.4792
H 1.7556 -1.7467 -1.7422

## NC(=O)c1nnc(NC(=O)CC(F)(F)F)[nH]1

conformer	shape	ΔE (kcal/mol)
1	H17-N1-C2-O3 0°; N1-C2-C4-N5 0°; N6-C7-N8-C9 -179°; C7-N8-C9-O10 -1°; N8-C9-C11-C12 -50°; hydrogen bond N16-H···O10 2.14 Å	0.00
2	H17-N1-C2-O3 0°; N1-C2-C4-N5 0°; N6-C7-N8-C9 -180°; C7-N8-C9-O10 0°; N8-C9-C11-C12 -179°; hydrogen bond N16-H···O10 2.14 Å	1.86
3	H17-N1-C2-O3 180°; N1-C2-C4-N5 1°; N6-C7-N8-C9 -39°; C7-N8-C9-O10 167°; N8-C9-C11-C12 -75°	6.30
4	H17-N1-C2-O3 179°; N1-C2-C4-N5 0°; N6-C7-N8-C9 0°; C7-N8-C9-O10 -180°; N8-C9-C11-C12 180°	7.14